Distorted molecules: calculated positions (Å), relaxed positions (Å), forces (kcal/mol/Å, ±0.2) and work on the way back, half of force times distance (kcal/mol); atoms in the order of the SMILES, hydrogens last

# Cc1ccc(CC(=O)C(=O)CN)cc1

atom x y z x0 y0 z0 Fx Fy Fz work
C1 -1.467 -3.770 -1.115 -1.488 -3.754 -1.097 -49.4 9.5 35.2 0.9
C2 -1.372 -2.329 -0.658 -1.380 -2.319 -0.666 9.0 -2.6 -5.5 0.0
C3 -1.022 -1.965 0.632 -1.050 -1.989 0.647 -9.8 -45.9 -2.2 0.7
C4 -0.994 -0.659 1.034 -0.978 -0.661 1.057 10.2 1.5 14.0 0.2
C5 -1.235 0.371 0.195 -1.245 0.370 0.161 -21.8 22.9 -68.4 1.3
C6 -1.173 1.849 0.588 -1.132 1.818 0.579 56.4 -48.0 40.3 1.7
C7 0.136 2.376 0.100 0.189 2.352 0.086 30.1 -8.4 -15.5 1.0
O8 0.288 3.092 -0.867 0.315 3.084 -0.870 -6.8 2.5 3.6 -0.1
C9 1.427 1.877 0.819 1.442 1.894 0.847 -5.0 22.5 -2.8 0.1
O10 1.322 1.472 1.950 1.343 1.488 1.983 6.3 -6.8 3.2 0.1
C11 2.776 2.056 0.075 2.760 2.003 0.110 -12.4 -60.7 21.7 2.1
N12 3.927 1.605 0.870 3.923 1.593 0.863 -10.3 -11.7 -22.5 0.2
C13 -1.555 0.026 -1.178 -1.566 0.047 -1.156 8.1 23.6 53.0 0.8
C14 -1.611 -1.284 -1.547 -1.635 -1.280 -1.561 -17.7 -20.6 -47.0 0.5
H15 -1.241 -3.879 -2.147 -1.228 -3.869 -2.148 6.3 -2.8 -18.3 0.0
H16 -0.825 -4.374 -0.492 -0.829 -4.390 -0.509 3.4 -8.4 -0.5 0.1
H17 -2.557 -4.115 -0.947 -2.506 -4.121 -0.967 38.2 7.6 -7.2 1.0
H18 -0.859 -2.764 1.361 -0.841 -2.778 1.357 2.7 7.7 -3.6 0.0
H19 -0.716 -0.457 2.022 -0.704 -0.424 2.076 6.5 7.5 31.9 1.0
H20 -1.889 2.415 0.144 -1.921 2.419 0.132 -53.9 33.6 -24.8 1.1
H21 -1.150 1.927 1.686 -1.169 1.896 1.663 -7.7 0.7 -8.8 0.2
H22 2.884 3.054 -0.253 2.868 3.031 -0.235 2.9 22.7 -9.3 -0.4
H23 2.672 1.379 -0.802 2.669 1.405 -0.801 4.9 15.0 6.0 0.2
H24 3.769 0.666 1.243 3.778 0.664 1.235 -1.6 10.6 -5.9 0.0
H25 4.058 2.190 1.661 4.037 2.193 1.670 1.1 13.2 15.9 0.1
H26 -1.802 0.810 -1.860 -1.763 0.839 -1.868 0.0 7.6 -9.6 0.1
H27 -1.918 -1.539 -2.601 -1.889 -1.513 -2.587 10.0 7.2 27.1 0.4

Sum of the work: 13.3 kcal/mol. Energy above the relaxed shape: 13.1 kcal/mol

# C=C[C@@H](OC(C)=O)S/C=C\C#CC

atom x y z x0 y0 z0 Fx Fy Fz work
C1 -1.338 0.012 -3.262 -1.348 0.016 -3.267 -13.3 29.8 -14.5 0.2
C2 -1.681 0.556 -2.104 -1.658 0.557 -2.091 6.0 12.1 17.9 0.2
C3 -1.595 -0.127 -0.763 -1.592 -0.150 -0.779 29.9 -10.1 -28.3 0.4
O4 -1.163 -1.520 -1.008 -1.167 -1.492 -0.989 -14.7 38.8 9.9 0.7
C5 -1.610 -2.376 -0.082 -1.588 -2.392 -0.062 21.2 -40.3 10.0 0.7
C6 -0.954 -3.731 -0.273 -0.956 -3.727 -0.305 -9.8 -3.1 -42.6 0.7
O7 -2.346 -2.145 0.833 -2.348 -2.122 0.826 -10.5 16.6 -0.3 0.2
S8 -0.543 0.725 0.452 -0.522 0.703 0.418 17.3 -6.6 -22.3 0.6
C9 0.975 0.786 -0.509 0.952 0.785 -0.511 -18.5 4.4 21.4 0.2
C10 2.091 1.323 0.032 2.086 1.310 -0.020 13.8 -22.8 -71.2 2.0
C11 2.194 1.837 1.302 2.184 1.848 1.293 1.4 23.1 54.6 -0.1
C12 2.221 2.295 2.432 2.237 2.296 2.415 0.7 -20.9 -47.2 0.4
C13 2.260 2.814 3.750 2.289 2.834 3.769 40.9 16.1 36.2 1.1
H14 -1.450 0.591 -4.183 -1.426 0.599 -4.174 2.9 -5.1 8.1 0.1
H15 -1.015 -0.979 -3.339 -1.022 -1.010 -3.347 10.0 -29.5 -1.9 0.4
H16 -1.981 1.607 -2.056 -1.979 1.588 -2.024 -0.6 -9.2 0.7 0.1
H17 -2.537 -0.118 -0.294 -2.564 -0.151 -0.286 -27.7 -5.9 13.6 0.5
H18 0.095 -3.665 0.012 0.094 -3.671 -0.021 -2.9 -2.0 2.3 0.0
H19 -0.993 -4.002 -1.372 -1.004 -3.984 -1.360 4.6 7.7 27.0 0.2
H20 -1.497 -4.505 0.260 -1.456 -4.477 0.296 4.0 4.5 5.9 0.3
H21 0.921 0.387 -1.519 0.913 0.385 -1.515 2.2 3.0 5.7 0.0
H22 2.966 1.329 -0.671 2.966 1.329 -0.649 -15.9 2.6 22.5 0.2
H23 3.214 2.541 4.297 3.215 2.546 4.264 -23.0 3.6 -16.1 0.3
H24 1.450 2.466 4.345 1.456 2.459 4.360 -16.2 -7.3 10.0 0.1
H25 2.232 3.904 3.752 2.235 3.922 3.755 -1.8 0.5 -1.4 0.0

Sum of the work: 9.2 kcal/mol. Energy above the relaxed shape: 9.2 kcal/mol

# NCSC[SiH3]

atom x y z x0 y0 z0 Fx Fy Fz work
N1 0.874 2.350 0.482 0.874 2.350 0.482 0.0 0.4 0.5 0.0
C2 1.458 1.349 -0.370 1.458 1.349 -0.370 2.7 0.5 1.0 0.0
S3 1.150 -0.402 0.050 1.150 -0.402 0.050 -17.2 1.1 -13.4 0.0
C4 -0.641 -0.480 -0.408 -0.618 -0.505 -0.280 25.2 -30.2 190.7 12.9
Si5 -1.257 -2.212 0.163 -1.257 -2.212 0.163 2.2 12.0 -14.6 0.0
H6 -0.136 2.327 0.433 -0.136 2.327 0.433 0.0 -0.2 0.0 0.0
H7 1.134 2.191 1.447 1.134 2.191 1.447 -0.3 0.2 -0.4 0.0
H8 1.124 1.511 -1.394 1.124 1.511 -1.394 0.5 -0.6 0.3 0.0
H9 2.542 1.440 -0.349 2.542 1.440 -0.349 0.5 1.1 -0.2 0.0
H10 -0.812 -0.304 -1.336 -0.812 -0.304 -1.336 -23.4 29.3 -136.7 0.0
H11 -1.159 0.231 0.319 -1.159 0.231 0.319 9.4 -14.5 -28.7 0.0
H12 -0.521 -3.242 -0.592 -0.521 -3.242 -0.592 -0.4 -1.5 1.0 0.0
H13 -1.089 -2.447 1.608 -1.089 -2.447 1.608 1.4 4.0 -0.6 0.0
H14 -2.691 -2.286 -0.181 -2.691 -2.286 -0.181 -0.7 -1.7 1.0 0.0

Sum of the work: 12.9 kcal/mol. Energy above the relaxed shape: 11.5 kcal/mol

# C#CCC[SiH2]c1ccccc1

atom x y z x0 y0 z0 Fx Fy Fz work
C1 -2.313 2.463 -1.222 -2.402 2.525 -1.107 -331.9 321.7 167.0 34.3
C2 -1.578 1.715 -1.504 -1.594 1.780 -1.601 237.8 -235.4 -108.0 -4.3
C3 -0.661 0.835 -2.079 -0.633 0.840 -2.177 78.2 -48.2 -62.5 4.0
C4 -1.130 -0.742 -2.002 -1.080 -0.624 -2.037 -40.7 108.6 -54.2 6.3
Si5 -1.328 -1.116 -0.294 -1.307 -1.203 -0.262 1.4 -74.3 75.1 4.4
C6 0.169 -0.660 0.870 0.177 -0.729 0.762 -60.1 16.9 -77.4 3.4
C7 1.169 -1.573 0.929 1.218 -1.639 0.989 58.6 -10.8 70.7 3.9
C8 2.332 -1.376 1.761 2.348 -1.273 1.712 -19.6 141.2 6.4 7.0
C9 2.537 -0.019 2.290 2.458 0.015 2.224 -231.5 -81.7 -119.5 11.7
C10 1.279 0.919 2.068 1.434 0.933 2.012 137.7 32.3 44.5 9.7
C11 0.236 0.734 1.270 0.306 0.563 1.289 194.2 -248.0 54.5 28.5
H12 -3.110 3.173 -0.672 -3.115 3.185 -0.679 57.4 -48.5 -45.8 -0.3
H13 -0.463 1.084 -3.191 -0.483 1.089 -3.229 -20.3 -6.9 34.1 -0.5
H14 0.392 1.048 -1.720 0.329 0.980 -1.681 -26.7 -16.2 7.3 1.5
H15 -2.061 -0.660 -2.679 -2.013 -0.779 -2.583 24.6 -16.0 32.3 3.1
H16 -0.447 -1.327 -2.506 -0.329 -1.264 -2.508 37.0 -28.6 -22.1 1.3
H17 -2.548 -0.540 0.308 -2.524 -0.608 0.321 -0.1 1.5 -3.1 -0.1
H18 -1.417 -2.736 -0.221 -1.434 -2.676 -0.263 -0.7 40.6 1.3 1.2
H19 1.190 -2.605 0.681 1.142 -2.648 0.602 -27.4 -14.7 -25.0 2.0
H20 3.108 -2.044 1.870 3.138 -1.992 1.880 29.7 -39.2 1.0 -0.6
H21 3.272 0.349 2.779 3.335 0.301 2.788 111.8 47.7 76.0 2.7
H22 1.495 1.935 2.452 1.515 1.934 2.412 -7.0 -12.2 0.1 -0.1
H23 -0.458 1.257 1.069 -0.485 1.287 1.132 -202.6 170.4 -52.9 3.6

Sum of the work: 122.9 kcal/mol. Energy above the relaxed shape: 122.7 kcal/mol

# C#C[C@@H]1O[C@@H]1c1ccco1

atom x y z x0 y0 z0 Fx Fy Fz work
C1 1.106 -2.130 1.907 1.139 -2.034 1.878 -22.6 42.6 -18.4 1.9
C2 0.006 -1.614 1.569 0.044 -1.589 1.646 156.9 -64.1 46.3 4.0
C3 -1.227 -1.117 1.327 -1.269 -1.050 1.403 -184.9 30.6 68.4 7.5
O4 -2.005 -1.559 0.176 -1.870 -1.343 0.135 31.5 63.2 28.3 8.4
C5 -1.631 0.045 0.592 -1.498 0.005 0.392 212.2 -107.9 -112.6 27.5
C6 -0.522 0.613 -0.344 -0.417 0.546 -0.439 51.9 -144.8 -10.9 8.1
C7 0.672 -0.153 -1.058 0.512 -0.020 -1.248 -88.9 361.1 84.4 23.1
C8 1.133 1.087 -1.826 1.290 1.063 -1.769 161.7 -253.7 -75.7 13.6
C9 0.786 2.068 -1.210 0.770 2.194 -1.235 -116.2 300.8 89.4 18.8
O10 -0.398 1.893 -0.449 -0.279 1.901 -0.420 31.2 25.2 2.0 2.0
H11 2.238 -2.271 2.100 2.106 -2.427 2.073 -64.9 1.5 -10.4 4.3
H12 -2.062 -0.895 2.325 -1.957 -1.103 2.238 60.9 -42.1 -43.6 9.5
H13 -2.353 0.628 0.479 -2.322 0.688 0.570 -159.0 100.2 20.1 1.5
H14 0.531 -1.004 -1.298 0.618 -1.072 -1.442 -27.1 -252.7 -73.6 12.7
H15 2.156 1.033 -2.351 2.118 1.005 -2.450 -47.0 6.4 8.5 0.4
H16 0.931 3.239 -1.281 1.013 3.236 -1.329 4.2 -66.4 -2.2 0.3

Sum of the work: 143.5 kcal/mol. Energy above the relaxed shape: 155.8 kcal/mol